Bond dissociation enthalpy by substituent (calculated, isolated molecules, 298.15 K, from a machine-learned potential, ±1.9 kJ/mol)

substituent: molecule, product, bond dissociation enthalpy (kJ/mol)
benzyl: CCCc1cccc(Cc2ccccc2)c1, C[CH]Cc1cccc(Cc2ccccc2)c1 + [H], 413.4
acetoxy: CCCc1cccc(OC(C)=O)c1, C[CH]Cc1cccc(OC(C)=O)c1 + [H], 413.5
dimethylamino: CCCc1cccc(N(C)C)c1, C[CH]Cc1cccc(N(C)C)c1 + [H], 413.9
ethyl: CCCc1cccc(CC)c1, C[CH]Cc1cccc(CC)c1 + [H], 414.1
vinyl: C=Cc1cccc(CCC)c1, C=Cc1cccc(C[CH]C)c1 + [H], 414.2
acetyl: CCCc1cccc(C(C)=O)c1, C[CH]Cc1cccc(C(C)=O)c1 + [H], 414.4
bromo: CCCc1cccc(Br)c1, C[CH]Cc1cccc(Br)c1 + [H], 414.6
methoxycarbonyl: CCCc1cccc(C(=O)OC)c1, C[CH]Cc1cccc(C(=O)OC)c1 + [H], 414.6

methylthio: CSC(C)CCBr, [CH2]C(C)SC + [CH2]Br, 373.5
isopropyl: CC(C)C(C)CCBr, [CH2]C(C)C(C)C + [CH2]Br, 374.4
H: CCCCBr, [CH2]CC + [CH2]Br, 375.8
benzyl: CC(CCBr)Cc1ccccc1, [CH2]C(C)Cc1ccccc1 + [CH2]Br, 377.0
trifluoromethyl: CC(CCBr)C(F)(F)F, [CH2]C(C)C(F)(F)F + [CH2]Br, 377.9
acetoxy: CC(=O)OC(C)CCBr, [CH2]C(C)OC(C)=O + [CH2]Br, 381.6
fluoro: CC(F)CCBr, [CH2]C(C)F + [CH2]Br, 382.3
methoxy: COC(C)CCBr, [CH2]C(C)OC + [CH2]Br, 385.3

tert-butyl: CC(C)(C)CC(N)CBr, CC(C)(C)CC([NH])CBr + [H], 420.4
acetyl: CC(=O)CC(N)CBr, CC(=O)CC([NH])CBr + [H], 423.6
methylthio: CSCC(N)CBr, CSCC([NH])CBr + [H], 424.1
carbamoyl: NC(=O)CC(N)CBr, [NH]C(CBr)CC(N)=O + [H], 424.9
ethynyl: C#CCC(N)CBr, C#CCC([NH])CBr + [H], 425.1
acetoxy: CC(=O)OCC(N)CBr, CC(=O)OCC([NH])CBr + [H], 426.2
nitro: NC(CBr)C[N+](=O)[O-], [NH]C(CBr)C[N+](=O)[O-] + [H], 428.4
carboxy: NC(CBr)CC(=O)O, [NH]C(CBr)CC(=O)O + [H], 432.0